## Enthalpies of homolysis (calculated, gas phase, 298.15 K, ±0.5 kcal/mol)

### NC1C=CNC=C1

| bond | radicals formed | enthalpy of homolysis (kcal/mol) |
| --- | --- | --- |
| C-N | [NH2] + [CH]1C=CNC=C1 | 60.3 |
| N-H | [NH]C1C=CNC=C1 + [H] | 101.1 |
| C-H | N[C]1C=CNC=C1 + [H] | 73.0 |
| C-H | NC1[C]=CNC=C1 + [H] | 113.1 |
| C-H | NC1C=[C]NC=C1 + [H] | 112.2 |
| N-H | NC1C=C[N]C=C1 + [H] | 83.9 |

### CC(CCN(C)C)Cc1ccccc1

| bond | radicals formed | enthalpy of homolysis (kcal/mol) |
| --- | --- | --- |
| C-C | [CH3] + CN(C)CC[CH]Cc1ccccc1 | 88.1 |
| C-C | C[CH]Cc1ccccc1 + [CH2]CN(C)C | 87.8 |
| C-C | [CH2]C(C)Cc1ccccc1 + [CH2]N(C)C | 80.7 |
| C-N | [CH2]CC(C)Cc1ccccc1 + C[N]C | 78.8 |
| C-N | C[N]CCC(C)Cc1ccccc1 + [CH3] | 77.7 |
| C-C | C[CH]CCN(C)C + [CH2]c1ccccc1 | 76.0 |
| C-C | [CH2]C(C)CCN(C)C + [c]1ccccc1 | 103.1 |
| C-H | [CH2]C(CCN(C)C)Cc1ccccc1 + [H] | 101.5 |
| C-H | C[C](CCN(C)C)Cc1ccccc1 + [H] | 96.5 |
| C-H | CC([CH]CN(C)C)Cc1ccccc1 + [H] | 97.2 |
| C-H | CC(C[CH]N(C)C)Cc1ccccc1 + [H] | 91.0 |
| C-H | [CH2]N(C)CCC(C)Cc1ccccc1 + [H] | 92.7 |
| C-H | CC([CH]c1ccccc1)CCN(C)C + [H] | 89.2 |
| C-H | CC(CCN(C)C)Cc1[c]cccc1 + [H] | 112.0 |
| C-H | CC(CCN(C)C)Cc1c[c]ccc1 + [H] | 111.7 |
| C-H | CC(CCN(C)C)Cc1cc[c]cc1 + [H] | 112.1 |

### CCCNS(=O)(=O)c1cccc(C2CC2)c1

| bond | radicals formed | enthalpy of homolysis (kcal/mol) |
| --- | --- | --- |
| C-C | [CH3] + [CH2]CNS(=O)(=O)c1cccc(C2CC2)c1 | 89.6 |
| C-C | [CH2]C + [CH2]NS(=O)(=O)c1cccc(C2CC2)c1 | 84.5 |
| C-N | [CH2]CC + [NH]S(=O)(=O)c1cccc(C2CC2)c1 | 89.5 |
| N-S | CCC[NH] + O=[S](=O)c1cccc(C2CC2)c1 | 73.9 |
| C-S | CCCN[S](=O)=O + [c]1cccc(C2CC2)c1 | 85.1 |
| C-C | CCCNS(=O)(=O)c1c[c]ccc1 + [CH]1CC1 | 113.1 |
| C-H | [CH2]CCNS(=O)(=O)c1cccc(C2CC2)c1 + [H] | 101.7 |
| C-H | C[CH]CNS(=O)(=O)c1cccc(C2CC2)c1 + [H] | 98.8 |
| C-H | CC[CH]NS(=O)(=O)c1cccc(C2CC2)c1 + [H] | 93.3 |
| N-H | CCC[N]S(=O)(=O)c1cccc(C2CC2)c1 + [H] | 101.1 |
| C-H | CCCNS(=O)(=O)c1[c]ccc(C2CC2)c1 + [H] | 115.1 |
| C-H | CCCNS(=O)(=O)c1c[c]cc(C2CC2)c1 + [H] | 112.9 |
| C-H | CCCNS(=O)(=O)c1cc[c]c(C2CC2)c1 + [H] | 113.1 |
| C-H | CCCNS(=O)(=O)c1cccc([C]2CC2)c1 + [H] | 98.1 |
| C-H | CCCNS(=O)(=O)c1cccc(C2[CH]C2)c1 + [H] | 107.8 |
| C-H | CCCNS(=O)(=O)c1[c]c(C2CC2)ccc1 + [H] | 113.7 |

### O=CC1CC(=O)N(C=O)C1

| bond | radicals formed | enthalpy of homolysis (kcal/mol) |
| --- | --- | --- |
| C-C | [CH]=O + O=CN1C[CH]CC1=O | 79.9 |
| C-N | O=CC1C[N]C(=O)C1 + [CH]=O | 100.9 |
| C-H | O=[C]C1CC(=O)N(C=O)C1 + [H] | 90.4 |
| C-H | O=C[C]1CC(=O)N(C=O)C1 + [H] | 88.2 |
| C-H | O=CC1[CH]C(=O)N(C=O)C1 + [H] | 95.0 |
| C-H | O=[C]N1CC(C=O)CC1=O + [H] | 97.7 |
| C-H | O=CC1[CH]N(C=O)C(=O)C1 + [H] | 94.0 |

### CCCCCCCN

| bond | radicals formed | enthalpy of homolysis (kcal/mol) |
| --- | --- | --- |
| C-C | [CH3] + [CH2]CCCCCN | 89.8 |
| C-C | [CH2]C + [CH2]CCCCN | 88.5 |
| C-C | [CH2]CC + [CH2]CCCN | 88.9 |
| C-C | [CH2]CCC + [CH2]CCN | 88.6 |
| C-C | [CH2]CCCC + [CH2]CN | 89.0 |
| C-C | [CH2]CCCCC + [CH2]N | 81.7 |
| C-N | [CH2]CCCCCC + [NH2] | 85.5 |
| C-H | [CH2]CCCCCCN + [H] | 101.4 |
| C-H | C[CH]CCCCCN + [H] | 98.7 |
| C-H | CC[CH]CCCCN + [H] | 98.9 |
| C-H | CCC[CH]CCCN + [H] | 98.9 |
| C-H | CCCC[CH]CCN + [H] | 98.9 |
| C-H | CCCCC[CH]CN + [H] | 99.3 |
| C-H | CCCCCC[CH]N + [H] | 92.6 |
| N-H | CCCCCCC[NH] + [H] | 99.5 |

### C#Cc1nc(C=O)c[nH]1

| bond | radicals formed | enthalpy of homolysis (kcal/mol) |
| --- | --- | --- |
| C-C | [C]#C + O=Cc1c[nH][c]n1 | 143.0 |
| C-C | C#Cc1n[c]c[nH]1 + [CH]=O | 104.9 |
| C-H | [C]#Cc1nc(C=O)c[nH]1 + [H] | 129.7 |
| C-H | C#Cc1nc([C]=O)c[nH]1 + [H] | 92.6 |
| C-H | C#Cc1nc(C=O)[c][nH]1 + [H] | 121.7 |
| N-H | C#CC1=NC(C=O)=C[N]1 + [H] | 95.7 |

### COC(=O)c1ncc(O)cn1

| bond | radicals formed | enthalpy of homolysis (kcal/mol) |
| --- | --- | --- |
| C-O | [CH3] + [O]C(=O)c1ncc(O)cn1 | 86.0 |
| C-O | C[O] + O=[C]c1ncc(O)cn1 | 99.8 |
| C-C | CO[C]=O + Oc1cn[c]nc1 | 99.2 |
| C-O | COC(=O)c1nc[c]cn1 + [OH] | 112.2 |
| C-H | [CH2]OC(=O)c1ncc(O)cn1 + [H] | 99.1 |
| C-H | COC(=O)c1n[c]c(O)cn1 + [H] | 105.2 |
| O-H | COC(=O)c1ncc([O])cn1 + [H] | 90.4 |

### BrCC=Cc1cccs1

| bond | radicals formed | enthalpy of homolysis (kcal/mol) |
| --- | --- | --- |
| C-Br | [Br] + [CH2]C=Cc1cccs1 | 50.5 |
| C-C | [CH2]Br + [CH]=Cc1cccs1 | 101.9 |
| C-C | [CH]=CCBr + [c]1cccs1 | 123.5 |
| C-H | Br[CH]C=Cc1cccs1 + [H] | 80.1 |
| C-H | BrC[C]=Cc1cccs1 + [H] | 108.0 |
| C-H | BrCC=[C]c1cccs1 + [H] | 103.2 |
| C-H | BrCC=Cc1[c]ccs1 + [H] | 115.7 |
| C-H | BrCC=Cc1c[c]cs1 + [H] | 115.7 |
| C-H | BrCC=Cc1cc[c]s1 + [H] | 117.6 |